Conformers of C=Cc1ccccc1/C=N/[C@@H]1[C@H](S(=O)(=O)CC(=O)CF)CCN1C (calculated, gas phase, atoms numbered as in the SMILES, hydrogens last, ±0.1 kcal/mol):

conformer: shape | ΔE (kcal/mol)
1: C1-C2-C3-C4 39°; C7-C8-C9-N10 -162°; C9-N10-C11-C12 -93°; C11-C12-S13-O14 74°; C12-S13-C16-C17 -48° | 0.00
2: C1-C2-C3-C4 36°; C7-C8-C9-N10 -3°; C9-N10-C11-C12 -132°; C11-C12-S13-O14 -67°; C12-S13-C16-C17 66° | 0.34
3: C1-C2-C3-C4 -34°; C7-C8-C9-N10 157°; C9-N10-C11-C12 -131°; C11-C12-S13-O14 70°; C12-S13-C16-C17 -147° | 0.69
4: C1-C2-C3-C4 39°; C7-C8-C9-N10 22°; C9-N10-C11-C12 -76°; C11-C12-S13-O14 68°; C12-S13-C16-C17 -174° | 0.83
5: C1-C2-C3-C4 26°; C7-C8-C9-N10 -35°; C9-N10-C11-C12 109°; C11-C12-S13-O14 180°; C12-S13-C16-C17 -66° | 1.67